## Bonds broken and formed, calculated (isolated molecules, 298.15 K, bond dissociation enthalpies in kJ/mol, from a machine-learned potential, ±2 kJ/mol)

C=CCSC=Cc1ccc(OC)cc1 + [H][H] (hydrogen) → COc1ccc(C=CSC)cc1 + C=C (ethylene)
Broken: C-C in C=CCSC=Cc1ccc(OC)cc1 393, H-H in [H][H] (hydrogen) 435
Formed: C-H in COc1ccc(C=CSC)cc1 392, C-H in C=C (ethylene) 462
ΔH = 828 - 854 = -26 kJ/mol